## Electron affinities of radicals (calculated, gas phase, 298.15 K, ±0.02 eV)

radical                  anion                     electron affinity (eV)
C=CCC(=O)NCC[NH]         C=CCC(=O)NCC[NH-]         1.504
C=C[CH]C(=O)NCCN         C=C[CH-]C(=O)NCCN         1.616
C=C[CH]C(=O)NCCc1ccccc1  C=C[CH-]C(=O)NCCc1ccccc1  1.758
C=CCC(=O)[N]CCN          C=CCC(=O)[N-]CCN          2.948
C=CCC(=O)[N]CCc1ccccc1   C=CCC(=O)[N-]CCc1ccccc1   2.978